Computed bond lengths and angles of C#C[C@]1(C(N)=O)SCCNC[C@]1(NO)C(C)(C)C (gas phase, atoms numbered as in the SMILES, hydrogens last):

bond: length (Å)
C1#C2: 1.205
C2-C3: 1.456
C3-C4: 1.571
C4-N5: 1.355
C4=O6: 1.210
C3-S7: 1.868
S7-C8: 1.799
C8-C9: 1.520
C9-N10: 1.465
N10-C11: 1.470
C11-C12: 1.556
C12-N13: 1.481
N13-O14: 1.427
C12-C15: 1.585
C15-C16: 1.530
C15-C17: 1.538
C15-C18: 1.535
C12-C3: 1.587
C1-H19: 1.062
N5-H20: 1.005
N5-H21: 1.012
C8-H22: 1.089
C8-H23: 1.090
C9-H24: 1.097
C9-H25: 1.090
N10-H26: 1.012
C11-H27: 1.087
C11-H28: 1.092
N13-H29: 1.020
O14-H30: 0.971
C16-H31: 1.088
C16-H32: 1.090
C16-H33: 1.089
C17-H34: 1.089
C17-H35: 1.091
C17-H36: 1.085
C18-H37: 1.088
C18-H38: 1.086
C18-H39: 1.091

angle: value (degrees)
C1-C2-C3: 176.6
C2-C3-C4: 107.0
C2-C3-S7: 107.1
C2-C3-C12: 111.8
C4-C3-S7: 99.1
C4-C3-C12: 118.8
S7-C3-C12: 111.9
C3-C4-N5: 115.8
C3-C4-O6: 120.4
N5-C4-O6: 123.5
C3-S7-C8: 101.7
S7-C8-C9: 115.4
C8-C9-N10: 113.7
C9-N10-C11: 117.2